Calculated proton affinities of CC(=O)OC1CCN(C(C)C)C(=O)C1 (isolated molecules, 298.15 K, ±2 kJ/mol)

{"ion_formed": "CC(=O)OC1CCN(C(C)C)C(=[OH+])C1", "atom": "O", "proton_affinity_kj_per_mol": 937}
{"ion_formed": "CC(=[OH+])OC1CCN(C(C)C)C(=O)C1", "atom": "O", "proton_affinity_kj_per_mol": 841}
{"ion_formed": "CC(=O)[OH+]C1CCN(C(C)C)C(=O)C1", "atom": "O", "proton_affinity_kj_per_mol": 765}